## Computed acidities (isolated molecules, 298.15 K, machine-learned potential, ±0.6 kcal/mol)

### CCNC(=O)c1cccc(C=O)c1

{"ion_formed": "CC[N-]C(=O)c1cccc(C=O)c1", "atom": "N", "deprotonation_enthalpy_kcal_per_mol": 346.4}

### CCNC(=O)c1cccc(CC)c1

{"ion_formed": "CC[N-]C(=O)c1cccc(CC)c1", "atom": "N", "deprotonation_enthalpy_kcal_per_mol": 353.8}

### CCNC(=O)c1cccc(CN)c1

{"ion_formed": "CC[N-]C(=O)c1cccc(CN)c1", "atom": "N", "deprotonation_enthalpy_kcal_per_mol": 351.7}
{"ion_formed": "CCNC(=O)c1cccc(C[NH-])c1", "atom": "N", "deprotonation_enthalpy_kcal_per_mol": 383.7}

### CCNC(=O)c1cccc(CO)c1

{"ion_formed": "CC[N-]C(=O)c1cccc(CO)c1", "atom": "N", "deprotonation_enthalpy_kcal_per_mol": 350.5}
{"ion_formed": "CCNC(=O)c1cccc(C[O-])c1", "atom": "O", "deprotonation_enthalpy_kcal_per_mol": 361.9}

### CCNC(=O)c1cccc(Cl)c1

{"ion_formed": "CC[N-]C(=O)c1cccc(Cl)c1", "atom": "N", "deprotonation_enthalpy_kcal_per_mol": 348.8}

### CCNC(=O)c1cccc(F)c1

{"ion_formed": "CC[N-]C(=O)c1cccc(F)c1", "atom": "N", "deprotonation_enthalpy_kcal_per_mol": 349.8}

### CCNC(=O)c1cccc(NC(C)=O)c1

{"ion_formed": "CCNC(=O)c1cccc([N-]C(C)=O)c1", "atom": "N", "deprotonation_enthalpy_kcal_per_mol": 342.1}
{"ion_formed": "CC[N-]C(=O)c1cccc(NC(C)=O)c1", "atom": "N", "deprotonation_enthalpy_kcal_per_mol": 350.2}
{"ion_formed": "[CH2-]C(=O)Nc1cccc(C(=O)NCC)c1", "atom": "C", "deprotonation_enthalpy_kcal_per_mol": 361.3}

### CCNC(=O)c1cccc(O)c1

{"ion_formed": "CCNC(=O)c1cccc([O-])c1", "atom": "O", "deprotonation_enthalpy_kcal_per_mol": 342.7}
{"ion_formed": "CC[N-]C(=O)c1cccc(O)c1", "atom": "N", "deprotonation_enthalpy_kcal_per_mol": 352.0}